Proton affinities of OB(O)C(O)Cc1cn[nH]n1, computed (isolated molecules, 298.15 K, ±2 kJ/mol)

ion formed: atom, proton affinity (kJ/mol)
OB(O)C(O)Cc1cn[nH][nH+]1: N, 874.3
OB(O)C(O)Cc1c[nH+][nH]n1: N, 834.5
OB([OH2+])C(O)Cc1cn[nH]n1: O, 745.1